Conformers, calculated (gas phase, atoms numbered as in the SMILES, hydrogens last, ±0.1 kcal/mol)

c1nc2c(o1)O[C@H]1NCOC[C@@H]21:

conformer: shape | energy above the lowest (kcal/mol)
1: O6 on C7 equatorial; C3 on C12 axial | 0.00
2: differs in other angles | 1.43
3: O6 on C7 equatorial; C3 on C12 axial | 2.29
4: differs in other angles | 3.35

c1nc2c(s1)[C@H]1CCCC[C@H]1C2:

1: C4 on C6 axial; C12 on C11 equatorial | 0.00
2: differs in other angles | 2.55
3: differs in other angles | 2.88